## Computed reaction energies (gas phase, 298.15 K, ±0.8 kcal/mol)

reaction: type | ΔH (kcal/mol) | Gibbs energy of reaction (kcal/mol)
O=Cc1cnccc1[N+](=O)[O-] + OO → O=C(O)c1cnccc1[N+](=O)[O-] + O: oxidation of the C(=O)-H group with hydrogen peroxide | -85.6 | -84.1
O=Cc1cnccc1[N+](=O)[O-] + CN → CN=Cc1cnccc1[N+](=O)[O-] + O: imine formation with methylamine | -7.7 | -6.4
COc1ccncc1C(F)(F)F + O[N+](=O)[O-] → COc1c([N+](=O)[O-])cncc1C(F)(F)F + O: nitration of the aromatic ring with nitric acid | -18.4 | -17.7
COc1ccncc1C(F)(F)F + ClCl → COc1cc(Cl)ncc1C(F)(F)F + Cl: chlorination of the aromatic ring | -30.5 | -30.0
O=CNC(=O)Nc1ccc(C(F)(F)F)cc1 + O → NC(=O)Nc1ccc(C(F)(F)F)cc1 + O=CO: hydrolysis of the C(=O)-N bond | 4.3 | 2.2
O=CNC(=O)Nc1ccc(C(F)(F)F)cc1 + C → Cc1ccc(NC(=O)NC=O)cc1 + FC(F)F: exchange of groups with methane | 5.8 | 3.2
CC(=O)Oc1ccc2ccc(C(C)(C)C)nc2c1 + C → CC + CC(=O)Oc1ccc2ccc(C(C)C)nc2c1: exchange of groups with methane | 4.0 | 2.4
CC(=O)Oc1ccc2ccc(C(C)(C)C)nc2c1 + ClCl → CC(=O)Oc1ccc2c(Cl)cc(C(C)(C)C)nc2c1 + Cl: chlorination of the aromatic ring | -29.6 | -28.9
CC=Cc1cccc(Cl)c1 + O → CC(O)Cc1cccc(Cl)c1: addition of water to the C=C bond | -9.3 | 2.5
CC=Cc1cccc(Cl)c1 + Br → CCC(Br)c1cccc(Cl)c1: addition of hydrogen bromide to the C=C bond | -14.0 | -2.7
Sc1ccc(Br)s1 + ClCl → Sc1cc(Cl)c(Br)s1 + Cl: chlorination of the aromatic ring | -26.8 | -26.4